Enthalpies of isomers, calculated (gas phase, 298.15 K)

C11H14OS (±2 kJ/mol):

{"isomer": "CSCC(=O)CCc1ccccc1", "delta_h_relative_to_the_lowest_isomer_listed_kj_per_mol": 0}
{"isomer": "CS[C@@H](O)/C=C/c1ccc(C)cc1", "delta_h_relative_to_the_lowest_isomer_listed_kj_per_mol": 48}
{"isomer": "CS/C=C\\[C@@H](O)Cc1ccccc1", "delta_h_relative_to_the_lowest_isomer_listed_kj_per_mol": 64}
{"isomer": "CS/C=C\\[C@@H](O)c1ccc(C)cc1", "delta_h_relative_to_the_lowest_isomer_listed_kj_per_mol": 65}
{"isomer": "CC(C)[C@@H](C=O)/C=C/c1cccs1", "delta_h_relative_to_the_lowest_isomer_listed_kj_per_mol": 80}
{"isomer": "O=C(Cc1cccs1)CC1CCC1", "delta_h_relative_to_the_lowest_isomer_listed_kj_per_mol": 100}
{"isomer": "O[C@@H](/C=C/C1CCC1)c1cccs1", "delta_h_relative_to_the_lowest_isomer_listed_kj_per_mol": 166}
{"isomer": "C=CO[C@@H](/C=C/CC)c1cccs1", "delta_h_relative_to_the_lowest_isomer_listed_kj_per_mol": 168}

C9H10N2O3 (±3 kJ/mol):

{"isomer": "N[C@@H](NC(=O)c1ccccc1)C(=O)O", "delta_h_relative_to_the_lowest_isomer_listed_kj_per_mol": 0}
{"isomer": "CC(=O)Cc1nccc(CC(=O)O)n1", "delta_h_relative_to_the_lowest_isomer_listed_kj_per_mol": 53}
{"isomer": "C/C=C(/C(=O)O)c1nc(C(C)=O)c[nH]1", "delta_h_relative_to_the_lowest_isomer_listed_kj_per_mol": 54}
{"isomer": "C[C@@H](NC(=O)c1ccccc1)[N+](=O)[O-]", "delta_h_relative_to_the_lowest_isomer_listed_kj_per_mol": 301}
{"isomer": "NCc1cccc(C(=O)C[N+](=O)[O-])c1", "delta_h_relative_to_the_lowest_isomer_listed_kj_per_mol": 387}
{"isomer": "Nc1ccc(/C=C/[C@@H](O)[N+](=O)[O-])cc1", "delta_h_relative_to_the_lowest_isomer_listed_kj_per_mol": 393}
{"isomer": "O=[N+]([O-])c1ccc(C/N=C/CO)cc1", "delta_h_relative_to_the_lowest_isomer_listed_kj_per_mol": 434}
{"isomer": "Nc1ccc(CO/C=C/[N+](=O)[O-])cc1", "delta_h_relative_to_the_lowest_isomer_listed_kj_per_mol": 448}

C4H8BNO5 (±0.9 kJ/mol):

{"isomer": "O=C(O)CC/C(=N\\O)B(O)O", "delta_h_relative_to_the_lowest_isomer_listed_kj_per_mol": 0}
{"isomer": "O=C(O)CC/C(=N/O)B(O)O", "delta_h_relative_to_the_lowest_isomer_listed_kj_per_mol": 13}

CH6O2Si (±0.9 kJ/mol):

{"isomer": "CO[SiH2]O", "delta_h_relative_to_the_lowest_isomer_listed_kj_per_mol": 0}
{"isomer": "OCO[SiH3]", "delta_h_relative_to_the_lowest_isomer_listed_kj_per_mol": 160}
{"isomer": "OOC[SiH3]", "delta_h_relative_to_the_lowest_isomer_listed_kj_per_mol": 521}

C8H10F3NS (±1 kJ/mol):

{"isomer": "N#C[C@@H]1C[C@@H](S)CC[C@@H]1C(F)(F)F", "delta_h_relative_to_the_lowest_isomer_listed_kj_per_mol": 0}
{"isomer": "N#C[C@@H]1C[C@@H](S)CC[C@H]1C(F)(F)F", "delta_h_relative_to_the_lowest_isomer_listed_kj_per_mol": 3}
{"isomer": "N#C[C@@H]1C[C@H](S)CC[C@H]1C(F)(F)F", "delta_h_relative_to_the_lowest_isomer_listed_kj_per_mol": 3}
{"isomer": "N#C[C@@H]1C[C@H](S)CC[C@@H]1C(F)(F)F", "delta_h_relative_to_the_lowest_isomer_listed_kj_per_mol": 14}

C5H11N3O2 (±0.8 kJ/mol):

{"isomer": "CO/C(CC(N)=O)=N/CN", "delta_h_relative_to_the_lowest_isomer_listed_kj_per_mol": 0}
{"isomer": "CO/C(CC(N)=O)=N\\CN", "delta_h_relative_to_the_lowest_isomer_listed_kj_per_mol": 16}

C9H10N2O3 (±1 kJ/mol):

{"isomer": "O=[N+]([O-])c1ccc([C@@H]2N[C@H]2CO)cc1", "delta_h_relative_to_the_lowest_isomer_listed_kj_per_mol": 0}
{"isomer": "O=[N+]([O-])c1ccc([C@@H]2N[C@@H]2CO)cc1", "delta_h_relative_to_the_lowest_isomer_listed_kj_per_mol": 2}

C11H14N2O2 (±3 kJ/mol):

{"isomer": "CC(=O)NCC(=O)NCc1ccccc1", "delta_h_relative_to_the_lowest_isomer_listed_kj_per_mol": 0}
{"isomer": "COc1ccc(/C=N/C(=O)CCN)cc1", "delta_h_relative_to_the_lowest_isomer_listed_kj_per_mol": 162}